Conformers of O=C(O)Oc1c(NC(=O)c2ccsn2)cc(/C=N\O)nc1Cl, calculated (isolated molecules, atoms numbered as in the SMILES, hydrogens last, from a machine-learned potential, ±0.1 kcal/mol)

conformer  shape                                                                                                                    ΔE (kcal/mol)
1          O1-C2-O3-H23 0°; O1-C2-O4-C5 -6°; C2-O4-C5-C6 106°; C5-C6-N7-C8 -177°; C6-N7-C8-O9 0°; hydrogen bond O19-H···N20 1.77 Å  0.00
2          O1-C2-O3-H23 0°; O1-C2-O4-C5 -6°; C2-O4-C5-C6 107°; C5-C6-N7-C8 -176°; C6-N7-C8-O9 -1°                                   0.56
3          O1-C2-O3-H23 0°; O1-C2-O4-C5 6°; C2-O4-C5-C6 -105°; C5-C6-N7-C8 177°; C6-N7-C8-O9 0°                                     4.69
4          O1-C2-O3-H23 177°; O1-C2-O4-C5 -10°; C2-O4-C5-C6 103°; C5-C6-N7-C8 -178°; C6-N7-C8-O9 0°                                 6.20